Enthalpies of homolysis (computed, isolated molecules, 298.15 K, ±0.02 eV)

COc1nccnn1

| bond | radicals formed | enthalpy of homolysis (eV) |
| --- | --- | --- |
| C-O | methyl radical ([CH3]) + [O]c1nccnn1 | 3.104 |
| C-H | [CH2]Oc1nccnn1 + hydrogen atom ([H]) | 4.312 |
| C-H | COc1n[c]cnn1 + hydrogen atom ([H]) | 4.556 |
| C-O | methoxy radical (C[O]) + [c]1nccnn1 | 4.698 |
| C-H | COc1nc[c]nn1 + hydrogen atom ([H]) | 4.789 |

Cn1nnnc1CCl

| bond | radicals formed | enthalpy of homolysis (eV) |
| --- | --- | --- |
| C-Cl | [CH2]c1nnnn1C + chlorine atom ([Cl]) | 3.151 |
| C-H | Cn1nnnc1[CH]Cl + hydrogen atom ([H]) | 3.926 |
| C-H | [CH2]n1nnnc1CCl + hydrogen atom ([H]) | 4.188 |
| C-N | methyl radical ([CH3]) + ClCC1=NN=N[N]1 | 4.237 |
| C-C | Cn1[c]nnn1 + [CH2]Cl | 4.764 |

N#CC1CCN(O)CC1

| bond | radicals formed | enthalpy of homolysis (eV) |
| --- | --- | --- |
| N-O | N#CC1CC[N]CC1 + hydroxyl radical ([OH]) | 2.759 |
| O-H | N#CC1CCN([O])CC1 + hydrogen atom ([H]) | 3.284 |
| C-H | N#C[C]1CCN(O)CC1 + hydrogen atom ([H]) | 3.945 |
| C-H | N#CC1C[CH]N(O)CC1 + hydrogen atom ([H]) | 4.130 |
| C-H | N#CC1[CH]CN(O)CC1 + hydrogen atom ([H]) | 4.404 |
| C-C | [C]#N + ON1CC[CH]CC1 | 5.206 |

CP(C)CP(C)(C)=O

| bond | radicals formed | enthalpy of homolysis (eV) |
| --- | --- | --- |
| C-P | methyl radical ([CH3]) + C[P]CP(C)(C)=O | 3.200 |
| C-P | C[P]C + [CH2]P(C)(C)=O | 3.284 |
| C-P | [CH2]P(C)C + C[P](C)=O | 3.580 |
| C-P | CP(C)C[P](C)=O + methyl radical ([CH3]) | 3.733 |
| C-H | CP(C)[CH]P(C)(C)=O + hydrogen atom ([H]) | 4.049 |
| C-H | [CH2]P(C)CP(C)(C)=O + hydrogen atom ([H]) | 4.270 |
| C-H | [CH2]P(C)(=O)CP(C)C + hydrogen atom ([H]) | 4.464 |